Computed proton affinities (gas phase, 298.15 K, ±0.4 kcal/mol):

**CC(CC#N)C(=O)O**

| ion formed | atom | proton affinity (kcal/mol) |
| --- | --- | --- |
| CC(CC#[NH+])C(=O)O | N | 193.6 |
| CC(CC#N)C(O)=[OH+] | O | 189.6 |
| CC(CC#N)C(=O)[OH2+] | O | 173.3 |

**CC(CC(=O)O)C(=O)O**

| ion formed | atom | proton affinity (kcal/mol) |
| --- | --- | --- |
| CC(CC(O)=[OH+])C(=O)O | O | 208.0 |
| CC(CC(=O)O)C(O)=[OH+] | O | 207.7 |

**CC(CCl)C(=O)O**

| ion formed | atom | proton affinity (kcal/mol) |
| --- | --- | --- |
| CC(CCl)C(O)=[OH+] | O | 194.7 |

**CC(CN)C(=O)O**

| ion formed | atom | proton affinity (kcal/mol) |
| --- | --- | --- |
| CC(C[NH3+])C(=O)O | N | 223.2 |